# Reaction enthalpies from bond strengths (calculated, isolated molecules, 298.15 K, bond dissociation enthalpies in kJ/mol, from a machine-learned potential, ±2 kJ/mol)

N#CCC=COCC1CC1 + ClCl → ClC1CC1 + N#CCC=COCCl
Broken: C-C in N#CCC=COCC1CC1 409.1, Cl-Cl in ClCl 242.0
Formed: C-Cl in ClC1CC1 383.8, C-Cl in N#CCC=COCCl 345.3
ΔH = 651.1 - 729.1 = -78.0 kJ/mol

C=CCC(O)C=CC(=O)c1ccc(C)cc1 + Cl → C=CCC(O)Cl + C=CC(=O)c1ccc(C)cc1
Broken: C-C in C=CCC(O)C=CC(=O)c1ccc(C)cc1 411.8, Cl-H in Cl 431.1
Formed: C-Cl in C=CCC(O)Cl 351.7, C-H in C=CC(=O)c1ccc(C)cc1 465.5
ΔH = 842.9 - 817.2 = 25.7 kJ/mol

CC1c2c(cccc2[Si](C)(C)COC(C#N)P(C)C)CC1C(F)F + ClCl → Cl + CC1c2c([Si](C)(C)COC(C#N)P(C)C)ccc(Cl)c2CC1C(F)F
Broken: H-C in CC1c2c(cccc2[Si](C)(C)COC(C#N)P(C)C)CC1C(F)F 470.1, Cl-Cl in ClCl 242.0
Formed: H-Cl in Cl 431.1, C-Cl in CC1c2c([Si](C)(C)COC(C#N)P(C)C)ccc(Cl)c2CC1C(F)F 405.3
ΔH = 712.1 - 836.4 = -124.3 kJ/mol

C#Cc1ccon1 + C → C#Cc1cc(C)on1 + [H][H]
Broken: C-H in C#Cc1ccon1 497.4, C-H in C 438.0
Formed: C-C in C#Cc1cc(C)on1 472.9, H-H in [H][H] 435.4
ΔH = 935.4 - 908.3 = 27.1 kJ/mol